## Calculated conformers (gas phase, atoms numbered as in the SMILES, hydrogens last, machine-learned potential, ±0.004 eV)

### COC(=O)c1cccc(C(=O)NCC(N)=O)c1

conformer: shape, energy above the lowest (eV)
1: C1-O2-C3-O4 0°; O2-C3-C5-C6 1°; C8-C9-C10-O11 -19°; C9-C10-N12-C13 178°; C10-N12-C13-C14 83°; hydrogen bond N15-H···O11 2.02 Å, 0.000
2: C1-O2-C3-O4 0°; O2-C3-C5-C6 -179°; C8-C9-C10-O11 -158°; C9-C10-N12-C13 -178°; C10-N12-C13-C14 -83°; hydrogen bond N15-H···O11 2.03 Å, 0.027
3: C1-O2-C3-O4 0°; O2-C3-C5-C6 -2°; C8-C9-C10-O11 -18°; C9-C10-N12-C13 -177°; C10-N12-C13-C14 170°, 0.038
4: C1-O2-C3-O4 0°; O2-C3-C5-C6 -1°; C8-C9-C10-O11 154°; C9-C10-N12-C13 180°; C10-N12-C13-C14 82°; hydrogen bond N15-H···O11 2.04 Å, 0.043
5: C1-O2-C3-O4 0°; O2-C3-C5-C6 -179°; C8-C9-C10-O11 -161°; C9-C10-N12-C13 178°; C10-N12-C13-C14 -175°, 0.045

### C#CCOC(=O)NCOC

1: C2-C3-O4-C5 178°; C3-O4-C5-O6 -1°; O4-C5-N7-C8 173°; C5-N7-C8-O9 -99°; N7-C8-O9-C10 70°, 0.000
2: C2-C3-O4-C5 -86°; C3-O4-C5-O6 -7°; O4-C5-N7-C8 172°; C5-N7-C8-O9 -99°; N7-C8-O9-C10 70°, 0.003
3: C2-C3-O4-C5 177°; C3-O4-C5-O6 -1°; O4-C5-N7-C8 -13°; C5-N7-C8-O9 -75°; N7-C8-O9-C10 -67°, 0.109
4: C2-C3-O4-C5 84°; C3-O4-C5-O6 4°; O4-C5-N7-C8 -12°; C5-N7-C8-O9 -75°; N7-C8-O9-C10 -67°, 0.110

### CC[C@H]1C[C@H]1C1CCC1

1: C1-C2-C3-C4 -158°; C4-C5-C6-C7 -91°, 0.000
2: C1-C2-C3-C4 85°; C4-C5-C6-C7 162°, 0.009
3: C1-C2-C3-C4 87°; C4-C5-C6-C7 156°, 0.009
4: C1-C2-C3-C4 -151°; C4-C5-C6-C7 23°, 0.048
5: C1-C2-C3-C4 85°; C4-C5-C6-C7 -91°, 0.060

### CC[C@H]1C[C@@H]1C1CCC1

1: C1-C2-C3-C4 -154°; C4-C5-C6-C7 93°, 0.000
2: C1-C2-C3-C4 83°; C4-C5-C6-C7 93°, 0.009
3: C1-C2-C3-C4 -155°; C4-C5-C6-C7 -143°, 0.020
4: C1-C2-C3-C4 -153°; C4-C5-C6-C7 -37°, 0.025
5: C1-C2-C3-C4 81°; C4-C5-C6-C7 -143°, 0.030

### CCN(C)c1cc(C#Cn2ncnc2S)cc(NC)c1C

1: C1-C2-N3-C4 71°; C2-N3-C5-C6 -109°; N13-C14-S15-H32 180°; C16-C17-N18-C19 13°, 0.000
2: C1-C2-N3-C4 -67°; C2-N3-C5-C6 -110°; N13-C14-S15-H32 180°; C16-C17-N18-C19 14°, 0.007
3: C1-C2-N3-C4 -70°; C2-N3-C5-C6 108°; N13-C14-S15-H32 178°; C16-C17-N18-C19 15°, 0.012
4: C1-C2-N3-C4 -67°; C2-N3-C5-C6 -110°; N13-C14-S15-H32 -1°; C16-C17-N18-C19 14°, 0.018
5: C1-C2-N3-C4 -72°; C2-N3-C5-C6 107°; N13-C14-S15-H32 -1°; C16-C17-N18-C19 16°, 0.026

### COC(CC#N)(OC)c1ccncc1

1: C1-O2-C3-C4 -54°; O2-C3-C4-C5 -52°; O2-C3-O7-C8 57°; O2-C3-C9-C10 20°, 0.000
2: C1-O2-C3-C4 -177°; O2-C3-C4-C5 -61°; O2-C3-O7-C8 -57°; O2-C3-C9-C10 -144°, 0.047
3: C1-O2-C3-C4 179°; O2-C3-C4-C5 -47°; O2-C3-O7-C8 59°; O2-C3-C9-C10 -39°, 0.063
4: C1-O2-C3-C4 54°; O2-C3-C4-C5 -81°; O2-C3-O7-C8 60°; O2-C3-C9-C10 -15°, 0.202